# Proton affinities (computed, isolated molecules, 298.15 K, ±2 kJ/mol)

## NCC1CCCCCN1

ion formed        atom  proton affinity (kJ/mol)
NCC1CCCCC[NH2+]1  N     1001
[NH3+]CC1CCCCCN1  N     973

## NCC1CCCCNO1

ion formed        atom  proton affinity (kJ/mol)
NCC1CCCC[NH2+]O1  N     960
[NH3+]CC1CCCCNO1  N     945